**Vibrations (computed, gas phase, harmonic)**

**O=C(O)n1cc(C#Cc2nnno2)c(F)c1Cl, C8H2ClFN4O3**

Harmonic vibrations (cm^-1): 22, 32, 37, 48, 93, 119, 124, 182, 218, 240, 261, 306, 354, 374, 396, 437, 482, 507, 544, 595, 596, 666, 678, 682, 697, 716, 728, 747, 771, 794, 888, 973, 1040, 1051, 1086, 1177, 1194, 1226, 1331, 1356, 1367, 1422, 1440, 1451, 1533, 1621, 1666, 1851, 2310, 3308, 3797
Zero-point energy: 65.1 kcal/mol
Entropy at 298.15 K (vibrations below 60 cm^-1 counted as 60): 515.9 J/(mol K)
Rotational constants (GHz): 1.046, 0.160, 0.139

**CC(=O)c1cc([N+](=O)[O-])nc(C=O)n1, C7H5N3O4**

Harmonic vibrations (cm^-1): 22, 40, 74, 120, 129, 137, 155, 184, 221, 278, 318, 376, 441, 452, 495, 518, 577, 600, 645, 731, 758, 775, 792, 899, 946, 954, 984, 1008, 1015, 1047, 1102, 1190, 1250, 1330, 1374, 1381, 1408, 1411, 1449, 1465, 1473, 1589, 1613, 1647, 1770, 1784, 2998, 3058, 3128, 3178, 3257
Zero-point energy: 78.0 kcal/mol
Entropy at 298.15 K (vibrations below 60 cm^-1 counted as 60): 470.9 J/(mol K)
Rotational constants (GHz): 0.821, 0.581, 0.341

**CC(C)[C@H]1CC[C@H](N)CN1, C8H18N2**

Harmonic vibrations (cm^-1): 56, 84, 170, 210, 228, 235, 253, 265, 324, 336, 396, 409, 427, 469, 489, 512, 594, 781, 810, 845, 866, 886, 929, 934, 966, 974, 999, 1024, 1044, 1083, 1108, 1143, 1152, 1166, 1175, 1196, 1211, 1243, 1266, 1286, 1316, 1332, 1344, 1361, 1368, 1375, 1391, 1405, 1414, 1422, 1431, 1483, 1488, 1492, 1493, 1504, 1509, 1516, 1532, 1657, 2881, 2912, 3002, 3025, 3028, 3032, 3034, 3046, 3067, 3089, 3098, 3099, 3104, 3111, 3128, 3487, 3552, 3574
Zero-point energy: 163.9 kcal/mol
Entropy at 298.15 K (vibrations below 60 cm^-1 counted as 60): 421.4 J/(mol K)
Rotational constants (GHz): 2.920, 0.736, 0.620

**NCc1ccc2cc(Cl)oc2c1, C9H8ClNO**

Harmonic vibrations (cm^-1): 38, 91, 144, 178, 239, 264, 288, 344, 351, 425, 448, 478, 560, 623, 632, 655, 755, 762, 802, 834, 834, 853, 885, 936, 964, 978, 1001, 1070, 1112, 1137, 1161, 1182, 1209, 1270, 1285, 1306, 1338, 1380, 1422, 1464, 1516, 1530, 1590, 1633, 1657, 1672, 2995, 3056, 3191, 3199, 3208, 3275, 3504, 3594
Zero-point energy: 96.2 kcal/mol
Entropy at 298.15 K (vibrations below 60 cm^-1 counted as 60): 416.5 J/(mol K)
Rotational constants (GHz): 2.920, 0.378, 0.341